**Dissociation curves, calculated (gas phase, molecules kept rigid in the shapes that they have in contact, zero with the same shapes far apart, from a machine-learned potential, ±0.4 kJ/mol)**

O=C[C@@H]1C=N1 and ethylene oxide, C1CO1, C···O:

distance (Å)	interaction energy (kJ/mol)
2.40	-16.5
2.60	-26.5
2.80	-28.8
3.00	-27.4
3.20	-24.7
3.50	-20.1
3.80	-16.1
4.30	-11.1
4.80	-7.7
5.80	-4.0
6.80	-2.2
8.80	-0.9

bromomethane, CBr and hydrogen, [H][H], Br···H:

distance (Å)	interaction energy (kJ/mol)
2.78	-1.2
2.98	-2.6
3.18	-3.0
3.38	-2.8
3.58	-2.4
3.88	-1.8
4.18	-1.3
4.68	-0.7
5.18	-0.4
6.18	-0.1
7.18	-0.1
9.18	0.0